Relaxed molecules, computed positions (Å). Atoms in the order of the SMILES, hydrogens last

## C=C[C@H](OC/C=C/C)c1ccc(C)cc1

atom	x (Å)	y (Å)	z (Å)
C1	1.247	-2.925	1.620
C2	1.716	-1.683	1.712
C3	1.151	-0.482	1.010
O4	1.079	0.542	1.998
C5	0.750	1.822	1.463
C6	1.818	2.371	0.571
C7	1.625	2.632	-0.723
C8	2.658	3.198	-1.643
C9	-0.183	-0.732	0.351
C10	-0.274	-0.900	-1.026
C11	-1.502	-1.156	-1.630
C12	-2.668	-1.238	-0.874
C13	-3.991	-1.536	-1.520
C14	-2.571	-1.057	0.508
C15	-1.346	-0.811	1.115
H16	1.732	-3.739	2.139
H17	0.374	-3.159	1.026
H18	2.589	-1.472	2.319
H19	1.861	-0.174	0.231
H20	-0.199	1.775	0.920
H21	0.614	2.456	2.338
H22	2.789	2.551	1.020
H23	0.647	2.424	-1.149
H24	2.323	4.144	-2.068
H25	2.845	2.524	-2.480
H26	3.597	3.369	-1.122
H27	0.621	-0.829	-1.631
H28	-1.555	-1.284	-2.705
H29	-4.806	-1.049	-0.989
H30	-4.190	-2.608	-1.519
H31	-4.006	-1.199	-2.555
H32	-3.467	-1.106	1.114
H33	-1.285	-0.668	2.185

Bonds of each atom but hydrogen, with their lengths:
C1: C2 1.331, H16 1.080, H17 1.082
C2: C1 1.331, C3 1.501, H18 1.084
C3: C2 1.501, O4 1.425, C9 1.509, H19 1.098
O4: C3 1.425, C5 1.426
C5: O4 1.426, C6 1.496, H20 1.094, H21 1.089
C6: C5 1.496, C7 1.334, H22 1.085
C7: C6 1.334, C8 1.495, H23 1.087
C8: C7 1.495, H24 1.090, H25 1.091, H26 1.087
C9: C3 1.509, C10 1.390, C15 1.394
C10: C9 1.390, C11 1.392, H27 1.083
C11: C10 1.392, C12 1.392, H28 1.084
C12: C11 1.392, C13 1.502, C14 1.397
C13: C12 1.502, H29 1.088, H30 1.090, H31 1.089
C14: C12 1.397, C15 1.389, H32 1.083
C15: C9 1.394, C14 1.389, H33 1.081

Angles: C1–C2–C3 126°, C2–C3–O4 106°, C2–C3–C9 114°, O4–C3–C9 112°, C3–O4–C5 113°, O4–C5–C6 113°, C5–C6–C7 123°, C6–C7–C8 125°, C3–C9–C10 121°, C3–C9–C15 121°, C10–C9–C15 119°, C9–C10–C11 121°, C10–C11–C12 121°, C11–C12–C13 121°, C11–C12–C14 118°, C13–C12–C14 121°, C12–C14–C15 121°, C9–C15–C14 120°

C3 [C@H]: H19, O4, C9 anticlockwise seen from C2
C6=C7 E: C5 and C8 on opposite sides

## C=CC/C=N/OC(=O)CSC

atom	x (Å)	y (Å)	z (Å)
C1	2.758	1.905	-2.832
C2	1.874	1.693	-1.860
C3	0.395	1.544	-2.085
C4	-0.062	0.178	-1.687
N5	-0.834	0.053	-0.684
O6	-1.120	-1.323	-0.488
C7	-1.745	-1.597	0.694
O8	-2.048	-2.737	0.907
C9	-1.946	-0.482	1.682
S10	-0.396	-0.135	2.548
C11	-0.217	-1.680	3.456
H12	3.812	2.005	-2.619
H13	2.449	1.991	-3.866
H14	2.209	1.608	-0.833
H15	-0.157	2.275	-1.495
H16	0.168	1.708	-3.140
H17	0.291	-0.694	-2.231
H18	-2.239	0.444	1.200
H19	-2.701	-0.807	2.391
H20	0.720	-1.608	4.002
H21	-1.036	-1.812	4.160
H22	-0.175	-2.530	2.779

Bonds of each atom but hydrogen, with their lengths:
C1: C2 1.331, H12 1.080, H13 1.083
C2: C1 1.331, C3 1.503, H14 1.084
C3: C2 1.503, C4 1.494, H15 1.090, H16 1.092
C4: C3 1.494, N5 1.272, H17 1.087
N5: C4 1.272, O6 1.419
O6: N5 1.419, C7 1.365
C7: O6 1.365, O8 1.199, C9 1.503
O8: C7 1.199
C9: C7 1.503, S10 1.809, H18 1.084, H19 1.086
S10: C9 1.809, C11 1.801
C11: S10 1.801, H20 1.087, H21 1.088, H22 1.087

Angles: C1–C2–C3 124°, C2–C3–C4 111°, C3–C4–N5 119°, C4–N5–O6 109°, N5–O6–C7 114°, O6–C7–O8 117°, O6–C7–C9 119°, O8–C7–C9 124°, C7–C9–S10 110°, C9–S10–C11 99°

C4=N5 E: C3 and O6 on opposite sides

## c1ccc([C@@H]2[C@H]3CCC[C@H]32)cc1

atom	x (Å)	y (Å)	z (Å)
C1	-1.125	3.826	0.487
C2	-1.718	3.181	-0.591
C3	-1.410	1.853	-0.867
C4	-0.507	1.144	-0.073
C5	-0.202	-0.270	-0.395
C6	0.053	-1.267	0.710
C7	-0.233	-2.730	0.403
C8	1.036	-3.233	-0.302
C9	1.599	-2.007	-1.039
C10	1.187	-0.820	-0.179
C11	0.083	1.803	1.009
C12	-0.223	3.130	1.286
H13	-1.361	4.857	0.703
H14	-2.420	3.709	-1.220
H15	-1.875	1.356	-1.708
H16	-0.729	-0.655	-1.262
H17	-0.037	-0.903	1.724
H18	-0.445	-3.293	1.311
H19	-1.103	-2.825	-0.248
H20	1.757	-3.550	0.454
H21	0.853	-4.082	-0.960
H22	1.170	-1.925	-2.039
H23	2.680	-2.061	-1.154
H24	1.936	-0.129	0.177
H25	0.787	1.279	1.643
H26	0.245	3.621	2.127

Bonds of each atom but hydrogen, with their lengths:
C1: C2 1.389, C12 1.392, H13 1.079
C2: C1 1.389, C3 1.391, H14 1.080
C3: C2 1.391, C4 1.396, H15 1.082
C4: C3 1.396, C5 1.482, C11 1.398
C5: C4 1.482, C6 1.510, C10 1.509, H16 1.085
C6: C5 1.510, C7 1.522, C10 1.509, H17 1.081
C7: C6 1.522, C8 1.536, H18 1.089, H19 1.091
C8: C7 1.536, C9 1.537, H20 1.092, H21 1.090
C9: C8 1.537, C10 1.523, H22 1.091, H23 1.088
C10: C5 1.509, C6 1.509, C9 1.523, H24 1.079
C11: C4 1.398, C12 1.390, H25 1.083
C12: C1 1.392, C11 1.390, H26 1.080

Angles: C2–C1–C12 119°, C1–C2–C3 120°, C2–C3–C4 121°, C3–C4–C5 120°, C3–C4–C11 118°, C5–C4–C11 122°, C4–C5–C6 120°, C4–C5–C10 120°, C6–C5–C10 60°, C5–C6–C7 117°, C5–C6–C10 60°, C7–C6–C10 108°, C6–C7–C8 105°, C7–C8–C9 105°, C8–C9–C10 105°, C5–C10–C6 60°, C5–C10–C9 117°, C6–C10–C9 108°, C4–C11–C12 121°, C1–C12–C11 120°

## CSCOC(C)=S

atom	x (Å)	y (Å)	z (Å)
C1	-1.311	2.310	0.046
S2	0.463	2.021	0.191
C3	0.616	0.693	-0.995
O4	0.120	-0.559	-0.507
C5	0.909	-1.289	0.292
C6	0.168	-2.508	0.743
S7	2.438	-0.919	0.713
H8	-1.562	3.095	0.756
H9	-1.868	1.412	0.302
H10	-1.571	2.642	-0.957
H11	0.012	0.904	-1.873
H12	1.668	0.598	-1.252
H13	-0.166	-3.073	-0.126
H14	0.803	-3.126	1.368
H15	-0.718	-2.202	1.300

Bonds of each atom but hydrogen, with their lengths:
C1: S2 1.803, H8 1.088, H9 1.087, H10 1.088
S2: C1 1.803, C3 1.787
C3: S2 1.787, O4 1.432, H11 1.086, H12 1.087
O4: C3 1.432, C5 1.339
C5: O4 1.339, C6 1.496, S7 1.628
C6: C5 1.496, H13 1.089, H14 1.084, H15 1.090
S7: C5 1.628

Angles: C1–S2–C3 99°, S2–C3–O4 113°, C3–O4–C5 118°, O4–C5–C6 109°, O4–C5–S7 126°, C6–C5–S7 125°

## COC[C@H]1C[C@@H]1[Si](C)(C)C

atom	x (Å)	y (Å)	z (Å)
C1	0.781	0.908	3.956
O2	0.281	0.765	2.649
C3	1.162	1.321	1.695
C4	0.566	1.171	0.335
C5	1.477	1.054	-0.845
C6	0.699	-0.158	-0.372
Si7	-0.715	-0.867	-1.344
C8	-0.053	-2.055	-2.627
C9	-1.638	0.516	-2.201
C10	-1.859	-1.761	-0.170
H11	0.940	1.963	4.207
H12	0.047	0.487	4.636
H13	1.731	0.377	4.078
H14	2.132	0.805	1.733
H15	1.338	2.379	1.931
H16	-0.357	1.718	0.187
H17	1.175	1.533	-1.766
H18	2.542	1.069	-0.659
H19	1.298	-0.875	0.181
H20	0.503	-2.867	-2.157
H21	0.620	-1.545	-3.317
H22	-0.861	-2.499	-3.212
H23	-2.473	0.107	-2.773
H24	-0.999	1.059	-2.899
H25	-2.049	1.234	-1.490
H26	-2.220	-1.083	0.604
H27	-2.722	-2.178	-0.689
H28	-1.339	-2.581	0.328

Bonds of each atom but hydrogen, with their lengths:
C1: O2 1.407, H11 1.096, H12 1.086, H13 1.095
O2: C1 1.407, C3 1.413
C3: O2 1.413, C4 1.492, H14 1.099, H15 1.098
C4: C3 1.492, C5 1.495, C6 1.511, H16 1.083
C5: C4 1.495, C6 1.516, H17 1.081, H18 1.081
C6: C4 1.511, C5 1.516, Si7 1.857, H19 1.086
Si7: C6 1.857, C8 1.870, C9 1.871, C10 1.867
C8: Si7 1.870, H20 1.091, H21 1.090, H22 1.092
C9: Si7 1.871, H23 1.092, H24 1.091, H25 1.091
C10: Si7 1.867, H26 1.090, H27 1.090, H28 1.091

Angles: C1–O2–C3 111°, O2–C3–C4 109°, C3–C4–C5 119°, C3–C4–C6 119°, C5–C4–C6 61°, C4–C5–C6 60°, C4–C6–C5 59°, C4–C6–Si7 121°, C5–C6–Si7 122°, C6–Si7–C8 109°, C6–Si7–C9 109°, C6–Si7–C10 109°, C8–Si7–C9 109°, C8–Si7–C10 110°, C9–Si7–C10 110°

## CSc1cccc(C[SiH3])c1

atom	x (Å)	y (Å)	z (Å)
C1	2.467	0.231	2.414
S2	2.943	0.979	0.854
C3	1.477	0.845	-0.108
C4	1.568	1.260	-1.441
C5	0.450	1.197	-2.258
C6	-0.762	0.722	-1.767
C7	-0.866	0.309	-0.441
C8	-2.154	-0.249	0.096
Si9	-2.215	-2.117	-0.098
C10	0.263	0.370	0.380
H11	1.677	0.795	2.903
H12	3.358	0.261	3.036
H13	2.164	-0.805	2.277
H14	2.509	1.627	-1.828
H15	0.524	1.519	-3.287
H16	-1.629	0.677	-2.413
H17	-2.268	-0.004	1.153
H18	-3.007	0.184	-0.429
H19	-2.111	-2.472	-1.526
H20	-1.084	-2.725	0.633
H21	-3.481	-2.653	0.443
H22	0.174	0.046	1.408

Bonds of each atom but hydrogen, with their lengths:
C1: S2 1.794, H11 1.087, H12 1.087, H13 1.088
S2: C1 1.794, C3 1.759
C3: S2 1.759, C4 1.399, C10 1.392
C4: C3 1.399, C5 1.386, H14 1.082
C5: C4 1.386, C6 1.391, H15 1.081
C6: C5 1.391, C7 1.393, H16 1.082
C7: C6 1.393, C8 1.503, C10 1.397
C8: C7 1.503, Si9 1.879, H17 1.091, H18 1.091
Si9: C8 1.879, H19 1.475, H20 1.478, H21 1.477
C10: C3 1.392, C7 1.397, H22 1.082

Angles: C1–S2–C3 103°, S2–C3–C4 116°, S2–C3–C10 124°, C4–C3–C10 119°, C3–C4–C5 120°, C4–C5–C6 121°, C5–C6–C7 120°, C6–C7–C8 121°, C6–C7–C10 119°, C8–C7–C10 120°, C7–C8–Si9 111°, C3–C10–C7 121°